Calculated electron affinities of radicals (isolated molecules, 298.15 K, machine-learned potential, ±0.6 kcal/mol)

radical	anion	electron affinity (kcal/mol)
CC(=O)NC1CCN([S])CC1	CC(=O)NC1CCN([S-])CC1	35.8
[CH2]C(=O)NC1CCN(S)CC1	[CH2-]C(=O)NC1CCN(S)CC1	39.6
[CH2]C(=O)NC1CCN(OC(C)=O)CC1	[CH2-]C(=O)NC1CCN(OC(C)=O)CC1	41.4
[CH2]C(=O)ON1CCC(NC(C)=O)CC1	[CH2-]C(=O)ON1CCC(NC(C)=O)CC1	47.1
CC(=O)[N]C1CCN(S)CC1	CC(=O)[N-]C1CCN(S)CC1	67.7
CC(=O)[N]C1CCN(OC(C)=O)CC1	CC(=O)[N-]C1CCN(OC(C)=O)CC1	70.3